Calculated bond dissociation enthalpy by substituent (gas phase, 298.15 K, machine-learned potential, ±0.02 eV)

| substituent | molecule | product | bond dissociation enthalpy (eV) |
| --- | --- | --- | --- |
| aminomethyl | CC(CCN)CC(N)=O | [CH3] + NCC[CH]CC(N)=O | 3.739 |
| methylsulfonyl | CC(CC(N)=O)CS(C)(=O)=O | [CH3] + CS(=O)(=O)C[CH]CC(N)=O | 3.755 |
| bromo | CC(CBr)CC(N)=O | [CH3] + NC(=O)C[CH]CBr | 3.795 |
| benzyl | CC(CCc1ccccc1)CC(N)=O | [CH3] + NC(=O)C[CH]CCc1ccccc1 | 3.798 |
| formyl | CC(CC=O)CC(N)=O | [CH3] + NC(=O)C[CH]CC=O | 3.800 |
| methylthio | CSCC(C)CC(N)=O | CSC[CH]CC(N)=O + [CH3] | 3.822 |
| isopropyl | CC(C)CC(C)CC(N)=O | CC(C)C[CH]CC(N)=O + [CH3] | 3.825 |
| hydroxymethyl | CC(CCO)CC(N)=O | [CH3] + NC(=O)C[CH]CCO | 3.827 |
| chloro | CC(CCl)CC(N)=O | [CH3] + NC(=O)C[CH]CCl | 3.831 |
| H | CC(C)CC(N)=O | [CH3] + C[CH]CC(N)=O | 3.839 |
| hydroxy | CC(CO)CC(N)=O | [CH3] + NC(=O)C[CH]CO | 3.842 |
| carbamoyl | CC(CC(N)=O)CC(N)=O | [CH3] + NC(=O)C[CH]CC(N)=O | 3.846 |
| acetoxy | CC(=O)OCC(C)CC(N)=O | CC(=O)OC[CH]CC(N)=O + [CH3] | 3.848 |
| methoxy | COCC(C)CC(N)=O | COC[CH]CC(N)=O + [CH3] | 3.850 |
| trifluoromethyl | CC(CC(N)=O)CC(F)(F)F | [CH3] + NC(=O)C[CH]CC(F)(F)F | 3.854 |
| fluoro | CC(CF)CC(N)=O | [CH3] + NC(=O)C[CH]CF | 3.857 |
| cyclopropyl | CC(CC(N)=O)CC1CC1 | [CH3] + NC(=O)C[CH]CC1CC1 | 3.863 |
| vinyl | C=CCC(C)CC(N)=O | C=CC[CH]CC(N)=O + [CH3] | 3.878 |
| nitro | CC(CC(N)=O)C[N+](=O)[O-] | [CH3] + NC(=O)C[CH]C[N+](=O)[O-] | 3.893 |
| cyano | CC(CC#N)CC(N)=O | [CH3] + N#CC[CH]CC(N)=O | 3.954 |

| substituent | molecule | product | bond dissociation enthalpy (eV) |
| --- | --- | --- | --- |
| mercapto | COP(=O)(CC(=O)NCS)OC | COP(=O)(C[C]=O)OC + [NH]CS | 4.330 |
| H | CNC(=O)CP(=O)(OC)OC | C[NH] + COP(=O)(C[C]=O)OC | 4.399 |
| methylsulfonyl | COP(=O)(CC(=O)NCS(C)(=O)=O)OC | COP(=O)(C[C]=O)OC + CS(=O)(=O)C[NH] | 4.429 |
| carboxy | COP(=O)(CC(=O)NCC(=O)O)OC | COP(=O)(C[C]=O)OC + [NH]CC(=O)O | 4.438 |
| nitro | COP(=O)(CC(=O)NC[N+](=O)[O-])OC | COP(=O)(C[C]=O)OC + [NH]C[N+](=O)[O-] | 4.439 |
| acetoxy | COP(=O)(CC(=O)NCOC(C)=O)OC | COP(=O)(C[C]=O)OC + CC(=O)OC[NH] | 4.474 |
| acetamido | COP(=O)(CC(=O)NCNC(C)=O)OC | COP(=O)(C[C]=O)OC + CC(=O)NC[NH] | 4.485 |
| phenyl | COP(=O)(CC(=O)NCc1ccccc1)OC | COP(=O)(C[C]=O)OC + [NH]Cc1ccccc1 | 4.507 |

| substituent | molecule | product | bond dissociation enthalpy (eV) |
| --- | --- | --- | --- |
| methyl | CCc1ccc(C)cc1 | CCc1c[c]c(C)cc1 + [H] | 4.870 |
| 4-pyridyl | CCc1ccc(-c2ccncc2)cc1 | CCc1c[c]c(-c2ccncc2)cc1 + [H] | 4.874 |
| acetamido | CCc1ccc(NC(C)=O)cc1 | CCc1c[c]c(NC(C)=O)cc1 + [H] | 4.887 |
| hydroxy | CCc1ccc(O)cc1 | CCc1c[c]c(O)cc1 + [H] | 4.902 |
| carboxy | CCc1ccc(C(=O)O)cc1 | CCc1c[c]c(C(=O)O)cc1 + [H] | 4.928 |
| acetoxy | CCc1ccc(OC(C)=O)cc1 | CCc1c[c]c(OC(C)=O)cc1 + [H] | 4.929 |
| ethynyl | C#Cc1ccc(CC)cc1 | C#Cc1[c]cc(CC)cc1 + [H] | 4.933 |
| bromo | CCc1ccc(Br)cc1 | CCc1c[c]c(Br)cc1 + [H] | 4.937 |
| trifluoromethyl | CCc1ccc(C(F)(F)F)cc1 | CCc1c[c]c(C(F)(F)F)cc1 + [H] | 4.939 |
| methylsulfonyl | CCc1ccc(S(C)(=O)=O)cc1 | CCc1c[c]c(S(C)(=O)=O)cc1 + [H] | 4.955 |
| cyano | CCc1ccc(C#N)cc1 | CCc1c[c]c(C#N)cc1 + [H] | 4.956 |